Isomers, computed (isolated molecules, 298.15 K, from a machine-learned potential, ±0.7 kJ/mol):

C4H7ClS

isomer,enthalpy above the lowest of these (kJ/mol)
S[C@@H]1C[C@H]1CCl,1.1
S[C@@H]1C[C@@H]1CCl,0.0

C3H6BrNOS

isomer,enthalpy above the lowest of these (kJ/mol)
C[S@@](=O)[N@@]1C[C@H]1Br,22.2
C[S@@](=O)[N@]1C[C@@H]1Br,12.6
C[S@@](=O)[N@]1C[C@H]1Br,0.7
C[S@@](=O)[N@@]1C[C@@H]1Br,0.0

C13H17NO2

isomer,enthalpy above the lowest of these (kJ/mol)
C=C[C@@H](OC/C=C\CO)c1ccc(N)cc1,9.0
C=C[C@@H](OC/C=C/CO)c1ccc(N)cc1,0.0